## Computed bond dissociation enthalpies of C#Cc1cscc1Cc1ccccc1 (gas phase, 298.15 K, some bonds left out, machine-learned potential, ±0.03 eV)

bond	radicals formed	bond dissociation enthalpy (eV)
C-H	C#Cc1cscc1[CH]c1ccccc1 + hydrogen atom, [H]	3.596
C-C	C#Cc1cscc1[CH2] + phenyl radical, [c]1ccccc1	3.977
C-C	C#Cc1[c]csc1 + benzyl radical, [CH2]c1ccccc1	4.165
C-H	C#Cc1cscc1Cc1c[c]ccc1 + hydrogen atom, [H]	4.883
C-H	C#Cc1cscc1Cc1[c]cccc1 + hydrogen atom, [H]	4.893
C-H	C#Cc1cscc1Cc1cc[c]cc1 + hydrogen atom, [H]	4.897
C-H	C#Cc1[c]scc1Cc1ccccc1 + hydrogen atom, [H]	5.132
C-H	C#Cc1cs[c]c1Cc1ccccc1 + hydrogen atom, [H]	5.139
C-C	[C]#C + [c]1cscc1Cc1ccccc1	6.216